**Computed bond strengths (gas phase, 298.15 K, ±0.5 kcal/mol)**

CC(C)c1ccc(CN)[nH]1

bond: radicals formed | bond dissociation enthalpy (kcal/mol)
C-C: [CH3] + C[CH]c1ccc(CN)[nH]1 | 74.0
C-C: C[CH]C + NCc1cc[c][nH]1 | 108.1
C-C: CC(C)c1cc[c][nH]1 + [CH2]N | 104.3
C-N: [CH2]c1ccc(C(C)C)[nH]1 + [NH2] | 71.4
C-H: [CH2]C(C)c1ccc(CN)[nH]1 + [H] | 101.4
C-H: C[C](C)c1ccc(CN)[nH]1 + [H] | 83.6
C-H: CC(C)c1[c]cc(CN)[nH]1 + [H] | 119.0
C-H: CC(C)c1c[c]c(CN)[nH]1 + [H] | 119.1
C-H: CC(C)c1ccc([CH]N)[nH]1 + [H] | 82.6
N-H: CC(C)c1ccc(C[NH])[nH]1 + [H] | 100.2
N-H: CC(C)C1=CC=C(CN)[N]1 + [H] | 90.4

CC(C)c1ccc(CO)[nH]1

C-C: [CH3] + C[CH]c1ccc(CO)[nH]1 | 74.4
C-C: C[CH]C + OCc1cc[c][nH]1 | 108.4
C-C: CC(C)c1cc[c][nH]1 + [CH2]O | 107.9
C-O: [CH2]c1ccc(C(C)C)[nH]1 + [OH] | 79.3
C-H: [CH2]C(C)c1ccc(CO)[nH]1 + [H] | 101.4
C-H: C[C](C)c1ccc(CO)[nH]1 + [H] | 83.7
C-H: CC(C)c1[c]cc(CO)[nH]1 + [H] | 119.3
C-H: CC(C)c1c[c]c(CO)[nH]1 + [H] | 119.2
C-H: CC(C)c1ccc([CH]O)[nH]1 + [H] | 83.8
O-H: CC(C)c1ccc(C[O])[nH]1 + [H] | 105.2
N-H: CC(C)C1=CC=C(CO)[N]1 + [H] | 90.6

CC(C)c1ccc(Cl)[nH]1

C-C: [CH3] + C[CH]c1ccc(Cl)[nH]1 | 74.1
C-C: C[CH]C + Clc1cc[c][nH]1 | 109.0
C-Cl: CC(C)c1cc[c][nH]1 + [Cl] | 101.7
C-H: [CH2]C(C)c1ccc(Cl)[nH]1 + [H] | 101.4
C-H: C[C](C)c1ccc(Cl)[nH]1 + [H] | 83.7
C-H: CC(C)c1[c]cc(Cl)[nH]1 + [H] | 119.3
C-H: CC(C)c1c[c]c(Cl)[nH]1 + [H] | 120.6
N-H: CC(C)C1=CC=C(Cl)[N]1 + [H] | 86.3